## Geometry and vibrations (computed, gas phase, Å, at the energy minimum)

### C1C[C@@H]2CCOC[C@H]2C[C@@H]2NCSC[C@H]2C1, C13H23NOS

39
C1C[C@@H]2CCOC[C@H]2C[C@@H]2NCSC[C@H]2C1
H -0.95 1.69 0.81
C 3.10 0.11 0.55
H -0.49 -0.53 -1.14
H -0.84 0.68 2.47
C -1.95 -0.66 0.42
H -0.75 2.21 -0.84
H -2.68 0.02 0.89
C 3.56 0.30 -0.88
C 1.61 1.45 -1.44
H -2.11 -1.16 -2.87
C 1.17 -0.07 2.12
H -0.37 -0.66 3.46
C -2.82 -0.45 -2.45
H 1.71 -0.94 2.50
S -3.98 -1.37 -1.39
H 1.27 0.62 -2.06
H -3.41 -0.03 -3.26
H 1.35 2.21 0.53
C -2.73 -1.84 -0.18
H -1.70 -1.88 2.13
H 3.51 -0.82 0.95
C -0.32 -0.27 2.44
H 3.49 0.94 1.16
H -0.34 -1.94 1.06
C -1.05 -1.25 1.52
H 1.23 -0.79 0.10
C 1.57 0.09 0.66
H -2.03 -2.54 -0.66
H 4.64 0.39 -0.95
H 1.28 2.38 -1.91
C 1.01 1.34 -0.04
H 1.55 0.79 2.68
C -1.22 0.14 -0.68
H -3.25 -2.38 0.60
H 3.24 -0.56 -1.49
N -2.09 0.59 -1.78
H -2.74 1.28 -1.42
O 3.02 1.49 -1.43
C -0.52 1.40 -0.14

Frequencies (harmonic, cm-1): 59, 70, 89, 130, 180, 193, 230, 240, 269, 294, 324, 330, 343, 364, 370, 400, 408, 455, 480, 486, 535, 561, 573, 642, 696, 729, 771, 779, 811, 825, 863, 880, 894, 905, 917, 966, 972, 983, 998, 1027, 1041, 1058, 1073, 1079, 1102, 1116, 1126, 1138, 1147, 1156, 1165, 1179, 1186, 1210, 1213, 1233, 1253, 1255, 1272, 1284, 1287, 1307, 1315, 1322, 1329, 1336, 1340, 1354, 1360, 1376, 1382, 1386, 1390, 1398, 1405, 1408, 1420, 1429, 1464, 1473, 1478, 1489, 1493, 1497, 1497, 1506, 1509, 1531, 2967, 2970, 2994, 3001, 3008, 3009, 3012, 3016, 3023, 3025, 3038, 3044, 3047, 3048, 3062, 3074, 3088, 3095, 3099, 3105, 3116, 3121, 3499
Zero-point energy: 222.0 kcal/mol
Entropy at 298.15 K (vibrations below 60 cm^-1 counted as 60): 493.5 J/(mol K)
Rotational constants (GHz): 0.841, 0.297, 0.245

### C#CC/C=C/C=C\C=C\c1ccco1, C13H12O

26
C#CC/C=C/C=C\C=C\c1ccco1
C 0.42 -0.32 3.64
C 0.93 -0.45 -0.71
C 0.42 -0.07 -4.43
C -1.51 0.86 -3.86
H -3.44 1.67 2.27
H 0.00 -0.00 -0.40
H 1.25 -0.46 -4.99
C -1.81 0.80 3.58
H -1.17 -0.55 5.04
H 2.12 -0.97 -2.38
H -0.28 0.08 1.72
C 0.31 -0.06 -3.07
H -0.39 1.01 5.10
C 1.86 -0.93 0.28
O -0.88 0.51 -2.71
H 2.78 -1.37 -0.09
C 1.68 -0.88 1.62
H 1.22 -0.74 4.24
H -2.47 1.32 -3.74
H -1.04 0.69 -5.97
C 1.19 -0.53 -2.04
C -0.75 0.23 4.41
C 0.53 -0.33 2.30
C -0.77 0.53 -4.94
H 2.46 -1.29 2.25
C -2.67 1.26 2.88

Frequencies (harmonic, cm-1): 33, 37, 41, 91, 97, 160, 172, 180, 214, 271, 294, 321, 329, 396, 458, 474, 604, 644, 644, 654, 660, 678, 745, 753, 776, 808, 831, 872, 879, 890, 899, 948, 956, 964, 993, 1014, 1031, 1048, 1053, 1105, 1170, 1188, 1221, 1237, 1251, 1285, 1295, 1300, 1320, 1349, 1366, 1426, 1446, 1472, 1526, 1590, 1642, 1675, 1698, 2179, 3029, 3058, 3146, 3150, 3166, 3169, 3178, 3193, 3258, 3269, 3291, 3463
Zero-point energy: 130.1 kcal/mol
Entropy at 298.15 K (vibrations below 60 cm^-1 counted as 60): 491.5 J/(mol K)
Rotational constants (GHz): 1.227, 0.267, 0.219

### COc1ccc(B(O)O)[nH]1, C5H8BNO3

18
COc1ccc(B(O)O)[nH]1
C 0.33 0.89 1.02
O -3.24 0.45 -1.84
O 2.10 -0.84 0.69
H 3.12 0.78 1.49
H -2.62 -1.50 -3.07
H 0.35 -1.50 -1.09
C -1.01 0.06 -0.63
C 2.87 -0.25 1.73
C 0.94 -0.21 0.45
B -2.09 -0.27 -1.66
C -0.90 1.05 0.33
H 2.32 -0.28 2.67
N 0.14 -0.70 -0.52
H -3.30 1.21 -1.25
H 0.72 1.50 1.82
H -1.62 1.83 0.52
O -1.90 -1.37 -2.46
H 3.78 -0.84 1.81

Frequencies (harmonic, cm-1): 66, 74, 107, 144, 207, 243, 314, 322, 413, 488, 521, 525, 539, 594, 618, 670, 677, 707, 751, 841, 949, 998, 1014, 1029, 1062, 1097, 1153, 1188, 1220, 1260, 1303, 1383, 1396, 1435, 1468, 1489, 1501, 1518, 1563, 1636, 3030, 3100, 3167, 3229, 3270, 3670, 3866, 3891
Zero-point energy: 88.2 kcal/mol
Entropy at 298.15 K (vibrations below 60 cm^-1 counted as 60): 409.3 J/(mol K)
Rotational constants (GHz): 3.834, 0.687, 0.585

### c1cc2ncc(O[C@@H](c3cnns3)n3ccnn3)cc2cn1, C13H9N7OS

31
c1cc2ncc(O[C@@H](c3cnns3)n3ccnn3)cc2cn1
N 0.28 4.19 3.39
H -3.16 2.65 -2.41
O 0.65 1.09 0.70
C 0.54 -2.32 -0.70
C 0.04 -1.14 -0.10
H 2.95 0.56 -0.11
C 0.55 3.14 2.55
C -1.62 2.45 -0.83
N -0.97 4.37 3.61
N -2.66 0.67 0.02
C 2.28 -0.27 -0.28
C 0.92 -0.12 0.11
H -1.01 -1.08 0.15
H -1.33 -3.41 -0.72
C 2.37 -3.57 -1.65
H 1.57 2.91 2.30
N 2.77 -1.35 -0.84
N 0.17 -4.55 -1.53
H -1.00 0.42 1.74
N -1.60 1.50 0.13
C -0.64 1.30 1.20
N -3.35 1.07 -1.00
C -0.27 -3.44 -0.98
H 1.82 -5.53 -2.31
C -0.57 2.49 2.10
C -2.75 2.16 -1.55
C 1.90 -2.39 -1.06
H -0.86 3.21 -0.92
C 1.49 -4.60 -1.86
H 3.41 -3.65 -1.93
S -1.92 3.25 2.79

Frequencies (harmonic, cm-1): 22, 25, 34, 53, 64, 72, 105, 157, 184, 186, 237, 254, 280, 324, 335, 406, 427, 480, 499, 513, 528, 542, 566, 579, 641, 646, 658, 662, 708, 735, 740, 790, 800, 803, 814, 848, 863, 887, 889, 897, 908, 934, 949, 957, 958, 996, 1004, 1036, 1051, 1070, 1093, 1119, 1132, 1157, 1187, 1202, 1213, 1237, 1257, 1281, 1304, 1307, 1309, 1334, 1364, 1382, 1386, 1390, 1422, 1458, 1469, 1499, 1526, 1529, 1537, 1618, 1637, 1662, 3061, 3151, 3166, 3191, 3195, 3216, 3263, 3278, 3296
Zero-point energy: 137.2 kcal/mol
Entropy at 298.15 K (vibrations below 60 cm^-1 counted as 60): 559.7 J/(mol K)
Rotational constants (GHz): 0.556, 0.147, 0.127

### CO[C@H]1O[C@@H](C(C)(C)C)[C@H](B(O)O)O1, C8H17BO5

31
CO[C@H]1O[C@@H](C(C)(C)C)[C@H](B(O)O)O1
O -1.36 -0.54 -0.70
O 0.43 -0.25 -2.00
H -0.21 2.49 1.73
C -0.63 0.38 1.45
O 1.22 2.26 -2.54
H -0.14 -1.05 2.98
C -0.57 -1.16 -1.64
H -0.58 -1.79 1.43
H -2.14 0.40 2.99
H 0.79 1.56 -3.05
H 0.02 -3.37 -2.86
C 0.67 -3.09 -2.02
H -2.68 -0.33 1.48
H 1.45 -0.11 -0.20
C -0.62 0.53 -0.08
H 0.98 -4.00 -1.51
H 2.27 3.49 -0.76
O 1.96 2.68 -0.35
H 1.54 -2.56 -2.40
B 1.34 1.87 -1.25
C 0.17 1.52 2.06
H 0.09 1.48 3.15
H -1.15 -1.40 -2.54
C -2.08 0.47 1.91
H 1.01 -1.06 1.64
H 1.22 1.48 1.79
O -0.04 -2.31 -1.08
H -2.52 1.43 1.61
C -0.05 -0.96 1.89
H -1.14 1.46 -0.33
C 0.75 0.47 -0.79

Frequencies (harmonic, cm-1): 36, 48, 74, 75, 116, 135, 173, 192, 221, 235, 251, 270, 283, 302, 304, 338, 372, 390, 438, 482, 506, 543, 565, 611, 624, 662, 678, 795, 835, 871, 924, 954, 958, 964, 979, 1011, 1030, 1033, 1044, 1061, 1067, 1077, 1109, 1131, 1164, 1188, 1215, 1238, 1263, 1267, 1300, 1310, 1350, 1385, 1395, 1401, 1402, 1409, 1416, 1436, 1464, 1480, 1487, 1490, 1494, 1501, 1512, 1515, 1522, 1526, 3006, 3015, 3028, 3031, 3039, 3059, 3060, 3090, 3100, 3104, 3107, 3122, 3124, 3137, 3156, 3805, 3852
Zero-point energy: 165.4 kcal/mol
Entropy at 298.15 K (vibrations below 60 cm^-1 counted as 60): 514.9 J/(mol K)
Rotational constants (GHz): 0.725, 0.668, 0.418

### COC(=O)C1=CCC[C@@H]1C(F)(F)F, C8H9F3O2

22
COC(=O)C1=CCC[C@@H]1C(F)(F)F
H -0.86 2.05 -2.40
H -1.51 0.55 1.36
F 0.91 0.43 2.43
O 0.76 -2.23 -0.64
C -0.69 0.94 0.75
C 0.90 -3.61 -0.31
F 1.37 2.05 1.08
C -0.29 1.84 -1.50
C -1.12 2.06 -0.22
H 0.60 2.46 -1.52
H -0.07 -4.10 -0.31
H 1.35 -3.72 0.68
H -2.18 1.93 -0.44
H -0.98 3.05 0.21
C 0.10 0.39 -1.41
F -0.15 2.31 2.58
H 0.51 -0.18 -2.22
O -0.46 -1.99 1.22
C 0.03 -1.52 0.23
C 0.37 1.43 1.72
C -0.14 -0.11 -0.19
H 1.54 -4.03 -1.07

Frequencies (harmonic, cm-1): 49, 55, 88, 122, 146, 153, 164, 231, 251, 289, 322, 347, 413, 477, 502, 548, 592, 630, 732, 767, 794, 815, 859, 904, 910, 941, 985, 1001, 1046, 1067, 1126, 1144, 1186, 1190, 1216, 1223, 1235, 1268, 1288, 1301, 1335, 1341, 1389, 1412, 1481, 1486, 1496, 1507, 1509, 1677, 1780, 3048, 3066, 3077, 3096, 3106, 3134, 3149, 3181, 3220
Zero-point energy: 104.2 kcal/mol
Entropy at 298.15 K (vibrations below 60 cm^-1 counted as 60): 460.5 J/(mol K)
Rotational constants (GHz): 1.261, 0.600, 0.477